Enthalpies of homolysis, computed (gas phase, 298.15 K, machine-learned potential, ±0.03 eV)

CCc1cccc2ccc(C#N)cc12

bond: radicals formed, enthalpy of homolysis (eV)
C-C: methyl radical ([CH3]) + [CH2]c1cccc2ccc(C#N)cc12, 3.312
C-H: C[CH]c1cccc2ccc(C#N)cc12 + hydrogen atom ([H]), 3.752
C-H: [CH2]Cc1cccc2ccc(C#N)cc12 + hydrogen atom ([H]), 4.397
C-C: ethyl radical ([CH2]C) + N#Cc1ccc2ccc[c]c2c1, 4.460
C-H: CCc1[c]ccc2ccc(C#N)cc12 + hydrogen atom ([H]), 4.883
C-H: CCc1c[c]cc2ccc(C#N)cc12 + hydrogen atom ([H]), 4.892
C-H: CCc1cccc2ccc(C#N)[c]c12 + hydrogen atom ([H]), 4.922
C-H: CCc1cccc2[c]cc(C#N)cc12 + hydrogen atom ([H]), 4.922
C-H: CCc1cc[c]c2ccc(C#N)cc12 + hydrogen atom ([H]), 4.927
C-H: CCc1cccc2c[c]c(C#N)cc12 + hydrogen atom ([H]), 4.974
C-C: CCc1cccc2cc[c]cc12 + [C]#N, 5.818

CCc1cccc2ccc(C(=O)O)cc12

C-C: methyl radical ([CH3]) + [CH2]c1cccc2ccc(C(=O)O)cc12, 3.307
C-H: C[CH]c1cccc2ccc(C(=O)O)cc12 + hydrogen atom ([H]), 3.753
C-H: [CH2]Cc1cccc2ccc(C(=O)O)cc12 + hydrogen atom ([H]), 4.405
C-C: ethyl radical ([CH2]C) + O=C(O)c1ccc2ccc[c]c2c1, 4.448
C-C: CCc1cccc2cc[c]cc12 + O=[C]O, 4.659
C-O: CCc1cccc2ccc([C]=O)cc12 + hydroxyl radical ([OH]), 4.737
O-H: CCc1cccc2ccc(C([O])=O)cc12 + hydrogen atom ([H]), 4.739
C-H: CCc1c[c]cc2ccc(C(=O)O)cc12 + hydrogen atom ([H]), 4.884
C-H: CCc1[c]ccc2ccc(C(=O)O)cc12 + hydrogen atom ([H]), 4.887
C-H: CCc1cccc2ccc(C(=O)O)[c]c12 + hydrogen atom ([H]), 4.891
C-H: CCc1cccc2[c]cc(C(=O)O)cc12 + hydrogen atom ([H]), 4.911
C-H: CCc1cc[c]c2ccc(C(=O)O)cc12 + hydrogen atom ([H]), 4.920
C-H: CCc1cccc2c[c]c(C(=O)O)cc12 + hydrogen atom ([H]), 4.949

CCc1cccc2ccc(C(=O)OC)cc12

C-C: methyl radical ([CH3]) + [CH2]c1cccc2ccc(C(=O)OC)cc12, 3.305
C-H: C[CH]c1cccc2ccc(C(=O)OC)cc12 + hydrogen atom ([H]), 3.751
C-O: CCc1cccc2ccc(C([O])=O)cc12 + methyl radical ([CH3]), 3.787
C-H: [CH2]OC(=O)c1ccc2cccc(CC)c2c1 + hydrogen atom ([H]), 4.298
C-O: CCc1cccc2ccc([C]=O)cc12 + methoxy radical (C[O]), 4.344
C-H: [CH2]Cc1cccc2ccc(C(=O)OC)cc12 + hydrogen atom ([H]), 4.396
C-C: ethyl radical ([CH2]C) + COC(=O)c1ccc2ccc[c]c2c1, 4.444
C-C: CCc1cccc2cc[c]cc12 + CO[C]=O, 4.696
C-H: CCc1c[c]cc2ccc(C(=O)OC)cc12 + hydrogen atom ([H]), 4.882
C-H: CCc1cccc2ccc(C(=O)OC)[c]c12 + hydrogen atom ([H]), 4.885
C-H: CCc1[c]ccc2ccc(C(=O)OC)cc12 + hydrogen atom ([H]), 4.885
C-H: CCc1cccc2[c]cc(C(=O)OC)cc12 + hydrogen atom ([H]), 4.905
C-H: CCc1cc[c]c2ccc(C(=O)OC)cc12 + hydrogen atom ([H]), 4.916
C-H: CCc1cccc2c[c]c(C(=O)OC)cc12 + hydrogen atom ([H]), 4.938

CCc1cccc2ccc(C(C)=O)cc12

C-C: methyl radical ([CH3]) + [CH2]c1cccc2ccc(C(C)=O)cc12, 3.307
C-C: CCc1cccc2ccc([C]=O)cc12 + methyl radical ([CH3]), 3.676
C-H: C[CH]c1cccc2ccc(C(C)=O)cc12 + hydrogen atom ([H]), 3.756
C-H: [CH2]C(=O)c1ccc2cccc(CC)c2c1 + hydrogen atom ([H]), 4.206
C-C: CCc1cccc2cc[c]cc12 + acetyl radical (C[C]=O), 4.272
C-H: [CH2]Cc1cccc2ccc(C(C)=O)cc12 + hydrogen atom ([H]), 4.388
C-C: ethyl radical ([CH2]C) + CC(=O)c1ccc2ccc[c]c2c1, 4.438
C-H: CCc1cccc2ccc(C(C)=O)[c]c12 + hydrogen atom ([H]), 4.805
C-H: CCc1cccc2c[c]c(C(C)=O)cc12 + hydrogen atom ([H]), 4.873
C-H: CCc1[c]ccc2ccc(C(C)=O)cc12 + hydrogen atom ([H]), 4.881
C-H: CCc1c[c]cc2ccc(C(C)=O)cc12 + hydrogen atom ([H]), 4.885
C-H: CCc1cccc2[c]cc(C(C)=O)cc12 + hydrogen atom ([H]), 4.895
C-H: CCc1cc[c]c2ccc(C(C)=O)cc12 + hydrogen atom ([H]), 4.919